# Interaction energies of [SiH3]n1cccc1 and C=O, Si···O, computed (isolated molecules, molecules kept rigid in the shapes that they have in contact, zero with the same shapes far apart, machine-learned potential, ±0.1 kcal/mol)

distance (Å),energy (kcal/mol)
2.71,-2.6
2.91,-5.1
3.11,-5.7
3.31,-5.4
3.51,-4.7
3.81,-3.6
4.11,-2.7
4.61,-1.7
5.11,-1.0
6.11,-0.4
7.11,-0.2
9.11,-0.1